Computed acidities (gas phase, 298.15 K, ±2 kJ/mol)

**COCC(CCCO)C(=O)O**

ion formed           atom  deprotonation enthalpy (kJ/mol)
COCC(CCCO)C(=O)[O-]  O     1382
COC[C-](CCCO)C(=O)O  C     1482
COCC(CCC[O-])C(=O)O  O     1536

**NCCNCC(N)=O**

ion formed       atom  deprotonation enthalpy (kJ/mol)
[NH-]C(=O)CNCCN  N     1492
NCCN[CH-]C(N)=O  C     1551
NCC[N-]CC(N)=O   N     1554
[NH-]CCNCC(N)=O  N     1606

**CC(=O)CNS(=O)(=O)CN(C)C**

ion formed                    atom  deprotonation enthalpy (kJ/mol)
CC(=O)C[N-]S(=O)(=O)CN(C)C    N     1437
CC(=O)[CH-]NS(=O)(=O)CN(C)C   C     1449
[CH2-]C(=O)CNS(=O)(=O)CN(C)C  C     1466
CC(=O)CNS(=O)(=O)[CH-]N(C)C   C     1537

**N#CC1CCN(S)C(=O)C1**

ion formed             atom  deprotonation enthalpy (kJ/mol)
N#CC1CCN([S-])C(=O)C1  S     1398
N#C[C-]1CCN(S)C(=O)C1  C     1509